# Computed bond dissociation enthalpies of Oc1cc2cccc(Br)c2[nH]1 (gas phase, 298.15 K, ±0.02 eV)

bond: radicals formed, bond dissociation enthalpy (eV)
O-H: [O]c1cc2cccc(Br)c2[nH]1 + [H], 3.065
C-Br: Oc1cc2ccc[c]c2[nH]1 + [Br], 3.663
N-H: OC1=Cc2cccc(Br)c2[N]1 + [H], 3.711
C-H: Oc1cc2c[c]cc(Br)c2[nH]1 + [H], 4.900
C-H: Oc1cc2[c]ccc(Br)c2[nH]1 + [H], 4.927
C-H: Oc1cc2cc[c]c(Br)c2[nH]1 + [H], 4.963
C-O: [OH] + Brc1cccc2c[c][nH]c12, 5.095
C-H: Oc1[c]c2cccc(Br)c2[nH]1 + [H], 5.238